Computed reaction enthalpies from bond strengths (gas phase, 298.15 K, bond dissociation enthalpies in kcal/mol, ±0.5 kcal/mol):

CC(C)(C)CC(=O)NCC(F)(F)F + N (ammonia) -> NCC(F)(F)F + CC(C)(C)CC(N)=O: ΔH 3.7 kcal/mol
  broken: C-N in CC(C)(C)CC(=O)NCC(F)(F)F 97.6, N-H in N (ammonia) 107.2
  formed: C-N in NCC(F)(F)F 89.4, N-H in CC(C)(C)CC(N)=O 111.7

COc1ccc(N)o1 + [H][H] (hydrogen) -> COc1ccco1 (2-methoxyfuran) + N (ammonia): ΔH -13.3 kcal/mol
  broken: C-N in COc1ccc(N)o1 110.5, H-H in [H][H] (hydrogen) 104.1
  formed: C-H in COc1ccco1 (2-methoxyfuran) 120.7, N-H in N (ammonia) 107.2

CCC=NCC + Cl (hydrogen chloride) -> CCN=CCCCl + [H][H] (hydrogen): ΔH 15.3 kcal/mol
  broken: C-H in CCC=NCC 102.2, Cl-H in Cl (hydrogen chloride) 103.0
  formed: C-Cl in CCN=CCCCl 85.8, H-H in [H][H] (hydrogen) 104.1

C#CCOC(=O)NCCO + C (methane) -> COC(=O)NCCO + C#CC (propyne): ΔH 0.0 kcal/mol
  broken: O-C in C#CCOC(=O)NCCO 74.7, C-H in C (methane) 104.7
  formed: O-C in COC(=O)NCCO 87.9, C-H in C#CC (propyne) 91.5